## Vibrations of C=C[C@H](O/C=C\C1CC1)[S@](C)=O, C9H14O2S, computed (gas phase, harmonic)

Vibrational wavenumbers, cm⁻¹: 17, 36, 54, 79, 90, 102, 176, 189, 216, 237, 265, 272, 326, 344, 372, 433, 549, 555, 615, 687, 692, 752, 777, 786, 830, 868, 918, 920, 943, 954, 960, 971, 1000, 1011, 1032, 1052, 1077, 1094, 1107, 1138, 1185, 1205, 1206, 1223, 1241, 1274, 1316, 1328, 1345, 1367, 1450, 1454, 1459, 1464, 1475, 1513, 1689, 1724, 3012, 3048, 3145, 3150, 3156, 3160, 3162, 3167, 3185, 3192, 3192, 3232, 3246, 3255
Zero-point energy: 134.0 kcal/mol
Entropy at 298.15 K (vibrations below 60 cm^-1 counted as 60): 495.8 J/(mol K)
Rotational constants (GHz): 1.381, 0.431, 0.391